# Isomers (computed, gas phase, 298.15 K, from a machine-learned potential, ±0.3 kcal/mol)

## C11H12F3N5O

isomer                               relative enthalpy (kcal/mol)
CCn1nc(/C(O)=C/c2ncnn2C)cc1C(F)(F)F  0.0
CCn1nc(/C(O)=C\c2ncnn2C)cc1C(F)(F)F  8.5

## C7H12N2O

isomer              relative enthalpy (kcal/mol)
CC(=O)NC(C)(C)CC#N  0.0
CC(=O)NCC(C)(C)C#N  1.7

## C10H12ClN3O2S

isomer                                        relative enthalpy (kcal/mol)
C=C[C@@]1(C)[C@@H](NC(=O)c2cnsn2)CO[C@@H]1Cl  0.4
C=C[C@@]1(C)[C@@H](NC(=O)c2cnsn2)CO[C@H]1Cl   0.2
C=C[C@@]1(C)[C@H](NC(=O)c2cnsn2)CO[C@@H]1Cl   0.0
C=C[C@]1(C)[C@@H](NC(=O)c2cnsn2)CO[C@@H]1Cl   1.1